Calculated isomers (gas phase, 298.15 K)

**C8H15NOS (±0.5 kcal/mol)**

isomer: ΔH relative to the lowest isomer listed (kcal/mol)
- CC(=O)N[C@@H]1CC[C@@H](S)CC1: 0.0
- CS[C@@H]1CC[C@@H](C(N)=O)CC1: 0.1

**C16H27N3O4S (±0.3 kcal/mol)**

- NC(=O)ON[C@]1(/C=C\[C@H]2CCCN2)C[C@H]1S(=O)(=O)C1CCCCC1: 0.0
- NC(=O)ON[C@]1(/C=C/[C@H]2CCCN2)C[C@@H]1S(=O)(=O)C1CCCCC1: 3.1
- NC(=O)ON[C@]1(/C=C/[C@@H]2CCCN2)C[C@@H]1S(=O)(=O)C1CCCCC1: 3.3

**C13H19FN4O3 (±0.3 kcal/mol)**

- Oc1nnc(F)c2c1O[C@H]([C@@H](O)CC1NCCCCN1)C2: 0.0
- Oc1nnc(F)c2c1O[C@H]([C@H](O)CC1NCCCCN1)C2: 0.3

**C4H5NO3S (±0.4 kcal/mol)**

- NC(=O)CC(=S)C(=O)O: 0.0
- N#C[C@](O)(S)CC(=O)O: 10.9
- CS(=O)(=O)O/C=C\C#N: 39.3
- O=CCC(=O)O/N=C\S: 54.4
- O=C[C@H](S)/C=C/[N+](=O)[O-]: 97.6
- O=[N+]([O-])C(=S)C[C@H]1CO1: 121.5

**C11H18N2O4 (±0.7 kcal/mol)**

- CC(=O)N[C@H]1CNC[C@H]2CCO[C@@H](C(=O)O)[C@@H]21: 0.0
- CC(=O)N[C@H]1COC[C@H]2NCC[C@H]2[C@H]1C(=O)O: 4.6
- CC(=O)[C@H]1OCC[C@@H]2C[C@H](N)OC[C@@]21C(N)=O: 11.3
- CN(C)[C@]1(C(=O)N2CC[C@H]2C(=O)O)CCOC1: 37.4
- O=C(C[C@H]1CCOC1)N1CCCC[C@H]1[N+](=O)[O-]: 74.3

**C6H12BNO3 (±0.2 kcal/mol)**

- C=C[C@H]1CCO[C@@H](B(O)O)N1: 0.0
- C=C[C@H]1CCO[C@H](B(O)O)N1: 1.9